Bond lengths and angles of COC(=O)[C@@H]1Nc2ccccc2CS1 (calculated, isolated molecules, atoms numbered as in the SMILES, hydrogens last)

bond: length (Å)
C1-O2: 1.435
O2-C3: 1.330
C3=O4: 1.205
C3-C5: 1.513
C5-N6: 1.427
N6-C7: 1.399
C7:C8: 1.401
C8:C9: 1.383
C9:C10: 1.394
C10:C11: 1.385
C11:C12: 1.397
C12-C13: 1.503
C13-S14: 1.809
S14-C5: 1.835
C12:C7: 1.400

angle: value (degrees)
C1-O2-C3: 114.5
O2-C3-O4: 124.8
O2-C3-C5: 111.5
O4-C3-C5: 123.7
C3-C5-N6: 108.6
C3-C5-S14: 108.5
N6-C5-S14: 114.0
C5-N6-C7: 120.8
N6-C7-C8: 117.7
N6-C7-C12: 123.0
C8-C7-C12: 119.4
C7-C8-C9: 121.0
C8-C9-C10: 120.1
C9-C10-C11: 119.0